Conformers (computed, gas phase, atoms numbered as in the SMILES, hydrogens last, ±0.004 eV):

SC/N=C/c1ccc(Cl)cc1:

conformer: shape, relative energy (eV)
1: H12-S1-C2-N3 -62°; S1-C2-N3-C4 -109°; N3-C4-C5-C6 -1°, 0.000
2: H12-S1-C2-N3 -68°; S1-C2-N3-C4 116°; N3-C4-C5-C6 -178°, 0.007
3: H12-S1-C2-N3 171°; S1-C2-N3-C4 110°; N3-C4-C5-C6 -180°, 0.073
4: H12-S1-C2-N3 180°; S1-C2-N3-C4 179°; N3-C4-C5-C6 1°, 0.165

O=CC(CO)CO:

1: O1-C2-C3-C4 126°; C2-C3-C4-O5 -56°; C3-C4-O5-H12 -49°; C2-C3-C6-O7 62°; C3-C6-O7-H15 -71°; hydrogen bond O5-H···O7 2.03 Å; hydrogen bond O7-H···O1 2.20 Å, 0.000
2: O1-C2-C3-C4 11°; C2-C3-C4-O5 -69°; C3-C4-O5-H12 68°; C2-C3-C6-O7 -178°; C3-C6-O7-H15 -80°; hydrogen bond O5-H···O1 2.24 Å, 0.109
3: O1-C2-C3-C4 -120°; C2-C3-C4-O5 -61°; C3-C4-O5-H12 173°; C2-C3-C6-O7 -64°; C3-C6-O7-H15 69°; hydrogen bond O7-H···O1 2.18 Å, 0.116
4: O1-C2-C3-C4 130°; C2-C3-C4-O5 63°; C3-C4-O5-H12 -178°; C2-C3-C6-O7 -62°; C3-C6-O7-H15 66°; hydrogen bond O7-H···O1 2.13 Å, 0.144
5: O1-C2-C3-C4 2°; C2-C3-C4-O5 180°; C3-C4-O5-H12 -80°; C2-C3-C6-O7 -165°; C3-C6-O7-H15 -53°; hydrogen bond O7-H···O5 2.03 Å, 0.163

C=C(C)[C@@H]1O[C@@H]1[SiH3]:

1: C1-C2-C4-O5 -8°, 0.000
2: C1-C2-C4-O5 130°, 0.049

C=C(C)[C@@H]1O[C@H]1[SiH3]:

1: C1-C2-C4-O5 -3°, 0.000
2: C1-C2-C4-O5 111°, 0.057

Cc1cncc([C@@H](CN(C)C)c2cc(Br)cc(NCO)c2)n1:

1: C5-C6-C7-C8 142°; C6-C7-C8-N9 -172°; C7-C8-N9-C10 -164°; C6-C7-C12-C13 -28°; C16-C17-N18-C19 -152°; hydrogen bond O20-H···N9 2.20 Å, 0.000
2: C5-C6-C7-C8 116°; C6-C7-C8-N9 -57°; C7-C8-N9-C10 -72°; C6-C7-C12-C13 108°; C16-C17-N18-C19 -161°, 0.000
3: C5-C6-C7-C8 130°; C6-C7-C8-N9 -57°; C7-C8-N9-C10 -72°; C6-C7-C12-C13 122°; C16-C17-N18-C19 -23°, 0.070
4: C5-C6-C7-C8 102°; C6-C7-C8-N9 -169°; C7-C8-N9-C10 57°; C6-C7-C12-C13 107°; C16-C17-N18-C19 -160°, 0.074
5: C5-C6-C7-C8 131°; C6-C7-C8-N9 177°; C7-C8-N9-C10 -169°; C6-C7-C12-C13 117°; C16-C17-N18-C19 27°, 0.085

C#Cc1ccc(C(C)C)c([C@@H](NCc2ccccc2)N(C)C)c1:

1: C5-C6-C7-C8 -24°; C6-C10-C11-N12 135°; C10-C11-N12-C13 -165°; C11-N12-C13-C14 58°; N12-C13-C14-C15 -95°, 0.000
2: C5-C6-C7-C8 -39°; C6-C10-C11-N12 158°; C10-C11-N12-C13 -67°; C11-N12-C13-C14 -67°; N12-C13-C14-C15 131°, 0.021
3: C5-C6-C7-C8 -55°; C6-C10-C11-N12 143°; C10-C11-N12-C13 -62°; C11-N12-C13-C14 -51°; N12-C13-C14-C15 144°, 0.034
4: C5-C6-C7-C8 -90°; C6-C10-C11-N12 79°; C10-C11-N12-C13 67°; C11-N12-C13-C14 178°; N12-C13-C14-C15 -120°, 0.073
5: C5-C6-C7-C8 -41°; C6-C10-C11-N12 139°; C10-C11-N12-C13 -70°; C11-N12-C13-C14 90°; N12-C13-C14-C15 60°, 0.085